## Calculated geometry (gas phase, Å, at the energy minimum)

24
C11H11FS
C 1.3771 -2.2151 -1.5036
C 0.5984 1.1378 -0.1217
C -0.4977 -3.6790 -1.5651
H 1.0954 2.4197 2.4234
C 0.5623 -1.1590 -1.0848
H 1.2428 4.1066 1.9148
H -0.3834 1.0306 0.3250
C -0.8087 -1.4005 -0.9350
H -2.4011 -2.8526 -1.0589
H -1.1270 1.7178 3.0819
F -1.0149 -4.8970 -1.7970
C -1.5335 2.5146 2.4723
C 0.8577 -3.4811 -1.7435
H -1.1618 4.0939 1.1421
H -2.6054 2.6479 2.4748
H 2.4370 -2.0437 -1.6361
S 1.3362 2.7100 0.0444
H 1.4836 -4.3006 -2.0632
C 1.1737 0.1443 -0.8142
C 0.7447 3.1599 1.7058
C -1.3445 -2.6586 -1.1671
C -0.7376 3.3079 1.7556
H 2.1770 0.2906 -1.1988
H -1.4700 -0.5941 -0.6511
SMILES: C=CCS/C=C/c1ccc(F)cc1

24
C11H11FS
C -1.3924 0.0254 1.5674
C 0.6589 -0.2666 -0.7700
C -2.1497 0.3120 2.6971
C 0.8197 -0.5984 0.5226
H 1.7993 -1.3871 -4.8891
H 2.4916 0.0834 -4.0080
F -2.2688 0.5437 5.0309
H 0.2298 -0.1050 5.0748
C 0.1141 1.0530 -3.0801
C -0.0346 -0.3003 1.6709
C -1.5405 0.2662 3.9363
C -0.2070 -0.0692 4.0881
S -0.6532 0.6348 -1.4843
C 0.5333 -0.3555 2.9508
H 1.0163 1.6356 -2.8994
H -0.6220 1.6997 -3.5576
H -3.1984 0.5585 2.6244
C 1.6281 -0.5058 -4.2887
H -1.8808 0.0309 0.6047
C 0.3999 -0.1477 -3.9151
H -0.4538 -0.7526 -4.1962
H 1.5772 -0.6213 3.0517
H 1.7264 -1.1453 0.7538
H 1.4066 -0.5883 -1.4846
SMILES: C=CCS/C=C\c1ccc(F)cc1

21
C9H9NO2
H -3.0887 1.3583 1.6229
C -2.9552 0.3017 -0.2414
C -2.1010 -0.2733 -1.1758
N 2.2084 -1.8666 0.0894
C -1.0542 0.9548 1.0868
H -0.6443 1.4181 1.9738
H -2.5038 -0.7526 -2.0566
C -0.1946 0.3802 0.1535
C -0.7254 -0.2348 -0.9801
C 1.9660 0.8962 -0.8719
H 2.4988 -1.5648 -0.8262
H 2.5422 -2.7342 0.4695
H 1.8282 1.9765 -1.0443
O 2.5634 0.2256 -1.6826
C 1.3071 0.3963 0.3914
H -4.0245 0.2709 -0.3939
C -2.4296 0.9144 0.8906
C 1.7496 -0.9496 0.9696
H -0.0656 -0.6900 -1.7072
O 1.6151 -1.1574 2.1595
H 1.5079 1.1302 1.1731
SMILES: NC(=O)[C@@H](C=O)c1ccccc1

22
C8H11NO2
H -0.8904 1.5913 2.0202
C 0.7258 0.2739 0.1683
C 1.2914 1.9891 1.9947
H -0.5600 -1.2658 -2.7716
H 0.7812 -3.5111 -1.1032
C -0.1389 2.2516 1.6129
C -0.5117 -1.7865 -0.6159
N -1.6576 0.3468 -0.2216
H -1.3090 -2.8826 -2.3768
O -2.5619 -0.1382 0.4463
O -1.7460 1.3554 -0.9028
H -0.4552 3.2746 1.4837
H 1.5076 -1.8981 -1.5321
C 0.6153 -2.4697 -1.3297
H -1.1184 -2.3890 0.0453
H 1.6404 -0.3080 0.1713
H 1.1445 2.3738 -0.1707
C -0.6279 -2.0983 -2.0873
H 1.9498 2.8322 2.1351
C -0.3739 -0.3759 -0.2071
C 0.8136 1.6891 0.5991
H 1.4813 1.1454 2.6420
SMILES: O=[N+]([O-])/C(=C\C1CC1)C1CC1

15
C5H7BO2
H -1.6760 0.2587 -1.4945
H -0.8985 4.3946 -1.0465
H -1.2128 -1.3050 0.2186
O 2.0247 -1.0808 1.5094
O 0.3835 -2.5874 2.2152
C -0.1961 -0.9348 0.3306
B 0.7570 -1.5618 1.3886
C -0.6801 0.7016 -1.5175
C -0.8404 3.3440 -1.1853
H -0.5184 -2.8744 2.0773
H 1.1922 0.4677 -0.3724
C -0.7787 2.1516 -1.3457
H -0.2586 0.4989 -2.5052
C 0.1885 0.0679 -0.4670
H 2.5136 -1.5407 2.1942
SMILES: C#CC/C=C/B(O)O

15
C5H7BO2
C 0.5558 -0.7690 -1.1037
H -0.5151 0.5811 1.2697
O -2.6320 1.1341 -1.0287
H 2.5541 -0.1546 -0.6112
H -3.0605 1.7918 -0.4766
H 1.3392 1.0708 -0.3094
H 0.9827 -1.5751 -1.6887
B -1.5417 0.6008 -0.4095
C 1.4754 -0.3983 1.1620
C 1.3499 -0.7113 2.3200
H -1.3273 -1.1250 -1.8697
C 1.5401 0.0005 -0.2454
O -1.2252 1.0620 0.8342
C -0.7557 -0.5112 -1.1817
H 1.2602 -0.9965 3.3388
SMILES: C#CC/C=C\B(O)O